Geometry, computed (isolated molecules, Å, at the energy minimum)

24
C11H7F2NO2S
C 0.387 0.143 1.108
O 1.263 0.094 3.306
H -1.059 -1.322 -4.610
F -0.576 2.038 4.741
C -0.086 0.849 0.029
C 0.633 -1.245 0.938
N -1.070 0.416 -3.496
C 0.392 2.502 3.900
C -0.369 -1.725 -2.627
H -0.505 -3.472 -4.126
O 0.196 1.957 2.623
C 0.400 -1.880 -0.248
H 0.270 3.574 3.789
C -0.337 0.234 -1.220
H 1.014 -1.783 1.794
H -1.008 2.027 -2.233
C -0.843 -0.911 -3.632
H 0.593 -2.939 -0.341
C 0.675 0.702 2.453
F -0.319 2.158 0.096
C -0.824 0.966 -2.330
H 1.359 2.215 4.300
C -0.095 -1.151 -1.357
S -0.090 -3.447 -2.856

Structure: O=C(OCF)c1ccc2c(S)cncc2c1F

36
C13H13N7O3
C 0.243 4.398 2.615
H -1.398 -3.514 -0.517
C 3.004 -2.928 -3.794
H 0.572 3.755 0.581
O 1.277 -0.461 -0.931
C -1.166 4.927 2.390
N -0.592 -4.769 -1.885
N 0.337 -5.032 -2.795
H 3.879 -2.549 -4.292
O -3.808 0.525 2.811
C -0.593 -3.594 -1.236
H 2.637 -4.922 -4.610
H 0.912 1.208 0.364
H 0.971 5.209 2.556
N -2.632 1.071 2.388
C -2.123 0.153 1.611
O -0.276 2.259 1.721
C -0.872 0.180 0.870
C 1.262 -4.101 -3.031
C 1.300 -2.850 -2.366
H -1.894 4.122 2.466
C 0.354 -1.248 -0.730
H -1.258 5.378 1.401
N 2.360 -2.156 -2.843
C 0.326 -2.561 -1.424
H -1.416 5.686 3.129
H 2.607 -1.241 -2.507
H 1.654 2.993 1.768
N -2.954 -0.955 1.540
N -3.957 -0.726 2.258
C 0.638 3.356 1.597
H -1.406 -1.676 0.190
H 0.329 3.961 3.610
C 2.367 -4.124 -3.943
C -0.005 1.213 0.932
N -0.676 -0.988 0.104

Structure: CCCO/C=C(/NC(=O)c1cnnc2cc[nH]c12)c1nnon1

14
C2H6O4S2
H -0.864 1.740 -0.737
C -2.018 -0.732 -0.023
O 2.890 -0.423 -1.274
O 0.732 0.543 -0.899
S -1.055 0.260 1.137
O 1.482 -1.413 0.373
S 2.029 -0.071 -0.222
H 0.820 -1.184 1.055
C -0.166 1.275 -0.048
H -1.360 -1.301 -0.673
H -2.623 -1.413 0.568
H -2.670 -0.091 -0.612
H 0.385 2.022 0.517
O 2.417 0.788 0.838

Structure: CSCOS(=O)(=O)O

35
C16H13N3O2S
H 1.603 -0.899 1.820
N -1.261 -4.275 -0.343
C -1.416 -3.086 -0.886
C 1.057 0.936 2.793
C -0.121 -1.003 -0.839
N -1.774 -3.049 -2.211
C 0.876 1.030 -2.872
C 0.411 1.158 -1.574
C -1.566 0.083 2.475
C 1.684 3.151 -1.250
H -2.136 -1.218 -0.201
C -1.302 1.304 3.083
C 1.763 1.984 -3.357
C -0.811 -2.024 1.316
H 1.995 3.973 -0.621
H 2.856 3.781 -2.933
H -1.618 -2.562 1.813
C 0.789 -0.285 2.181
S -1.565 -5.345 -1.517
H 0.552 0.199 -3.481
O -0.533 0.261 -1.068
H 2.080 1.262 2.914
C 0.012 1.734 3.245
H 0.069 -2.666 1.334
H 2.138 1.899 -4.366
O 0.969 -1.433 -1.091
H 0.407 2.257 0.255
C -1.215 -1.799 -0.150
N -1.893 -4.237 -2.703
C 0.797 2.202 -0.752
H -2.590 -0.248 2.356
H 0.218 2.680 3.724
H -2.119 1.918 3.436
C -0.524 -0.725 2.019
C 2.167 3.043 -2.549

Structure: O=C(Oc1ccccc1)[C@H](Cc1ccccc1)c1nnsn1

13
C2H5N3O3
H 2.966 -1.095 -0.172
H 0.440 -1.279 0.483
H 2.005 0.552 -1.808
C -1.349 -0.396 0.907
N -0.068 -0.427 0.316
C 0.492 0.492 -0.517
O -1.707 -1.341 1.576
N 1.817 0.224 -0.870
N -2.062 0.721 0.677
O -0.030 1.517 -0.915
O 2.202 -1.128 -0.754
H -2.995 0.743 1.038
H -1.710 1.418 0.040

Structure: NC(=O)NC(=O)NO

32
C13H17NSi
H -1.111 -2.602 -4.251
H -1.898 -1.628 2.699
C 0.721 1.372 -1.254
Si -0.120 0.104 2.615
C -0.433 -0.855 -0.056
H -1.296 -2.722 -1.789
H 0.968 2.123 0.710
C 1.582 0.263 3.370
C 0.029 0.164 0.749
C 0.264 0.316 -2.083
H 1.721 1.876 -3.621
H -0.893 -1.732 0.384
C 0.385 0.350 -3.505
H -0.298 -2.367 2.807
C -0.900 -1.514 3.125
H -1.292 1.540 4.264
H -2.180 1.471 2.738
H 1.142 2.263 -1.698
C -1.184 1.533 3.178
C -0.116 -0.694 -4.252
C 0.610 1.294 0.110
C -0.837 -1.869 -2.270
H -0.028 -0.664 -5.331
C -0.338 -0.812 -1.471
N 0.951 1.469 -4.125
H 1.529 0.249 4.460
H 2.057 1.199 3.072
H 1.208 1.298 -5.084
H 2.231 -0.554 3.052
H -0.748 2.488 2.880
H -0.995 -1.561 4.211
C -0.732 -1.800 -3.634

Structure: C[Si](C)(C)c1ccc2c(N)cccc2c1